## Reaction enthalpies from bond strengths, calculated (isolated molecules, 298.15 K, bond dissociation enthalpies in kcal/mol, from a machine-learned potential, ±0.4 kcal/mol)

S=CC1CC1 + F (hydrogen fluoride) -> FC1CC1 (fluorocyclopropane) + C=S
Broken: C-C in S=CC1CC1 97.2, F-H in F (hydrogen fluoride) 136.3
Formed: C-F in FC1CC1 (fluorocyclopropane) 119.8, C-H in C=S 92.0
ΔH = 233.5 - 211.8 = 21.7 kcal/mol